Calculated bonds broken and formed (isolated molecules, 298.15 K, bond dissociation enthalpies in kJ/mol, from a machine-learned potential, ±2 kJ/mol)

COCC=CCOC(C)=O + chloromethane, CCl → COCC=CCOC + acetyl chloride, CC(=O)Cl: ΔH 65.8 kJ/mol
  broken: O-C in COCC=CCOC(C)=O 416.1, C-Cl in chloromethane, CCl 349.7
  formed: O-C in COCC=CCOC 347.6, C-Cl in acetyl chloride, CC(=O)Cl 352.4

CSN1CCN(Cc2ccccc2)CC1 + hydrogen, [H][H] → CSN1CCN(C)CC1 + benzene, c1ccccc1: ΔH -24.0 kJ/mol
  broken: C-C in CSN1CCN(Cc2ccccc2)CC1 396.2, H-H in hydrogen, [H][H] 435.4
  formed: C-H in CSN1CCN(C)CC1 384.6, C-H in benzene, c1ccccc1 471.0

O=CCS(=O)(=O)NCCO + hydrogen, [H][H] → CCNS(=O)(=O)CC=O + water, O: ΔH -82.6 kJ/mol
  broken: C-O in O=CCS(=O)(=O)NCCO 406.6, H-H in hydrogen, [H][H] 435.4
  formed: C-H in CCNS(=O)(=O)CC=O 428.2, O-H in water, O 496.4